Vibrations (computed, isolated molecules, harmonic):

**C=C[C@@H]1C[C@@H](C(C)=O)[C@H]([Si](C)(C)C)CCCN1CO, C15H29NO2Si**

Vibrational wavenumbers, cm⁻¹: 33, 42, 64, 72, 87, 97, 107, 122, 134, 143, 148, 158, 172, 187, 193, 200, 204, 220, 234, 242, 249, 263, 276, 318, 330, 352, 373, 386, 414, 445, 454, 474, 519, 553, 568, 611, 628, 663, 679, 690, 696, 700, 718, 758, 760, 764, 802, 847, 859, 861, 865, 877, 891, 942, 947, 948, 970, 998, 1010, 1019, 1023, 1028, 1043, 1068, 1077, 1112, 1134, 1145, 1155, 1158, 1186, 1225, 1240, 1263, 1279, 1289, 1291, 1295, 1298, 1306, 1319, 1326, 1334, 1361, 1379, 1380, 1387, 1391, 1397, 1406, 1409, 1419, 1441, 1459, 1461, 1462, 1464, 1472, 1474, 1477, 1479, 1481, 1483, 1487, 1499, 1507, 1520, 1679, 1753, 3011, 3017, 3018, 3019, 3025, 3025, 3026, 3027, 3028, 3047, 3048, 3053, 3056, 3064, 3078, 3094, 3102, 3103, 3104, 3106, 3112, 3113, 3116, 3122, 3135, 3147, 3159, 3230, 3805
Zero-point energy: 11.471 eV
Entropy at 298.15 K (vibrations below 60 cm^-1 counted as 60): 659.6 J/(mol K)
Rotational constants (GHz): 0.544, 0.231, 0.198

**C=C[C@@H]1C[C@H](C(C)=O)[C@@H]([Si](C)(C)C)CCCN1CO, C15H29NO2Si**

Vibrational wavenumbers, cm⁻¹: 22, 35, 57, 70, 84, 86, 104, 115, 122, 126, 140, 158, 164, 172, 187, 195, 208, 210, 216, 236, 241, 251, 263, 321, 326, 353, 371, 401, 413, 429, 460, 466, 542, 563, 575, 609, 627, 638, 676, 690, 694, 700, 715, 754, 766, 768, 821, 846, 858, 859, 867, 883, 895, 939, 947, 952, 986, 997, 999, 1016, 1023, 1031, 1055, 1073, 1092, 1117, 1133, 1142, 1163, 1178, 1183, 1218, 1225, 1262, 1276, 1283, 1286, 1287, 1295, 1314, 1320, 1330, 1340, 1359, 1374, 1382, 1387, 1388, 1393, 1406, 1414, 1418, 1438, 1454, 1457, 1459, 1464, 1468, 1470, 1471, 1475, 1483, 1484, 1490, 1498, 1511, 1521, 1679, 1772, 2998, 3003, 3009, 3011, 3021, 3024, 3024, 3026, 3028, 3029, 3039, 3047, 3052, 3073, 3082, 3099, 3103, 3104, 3105, 3107, 3108, 3110, 3115, 3118, 3132, 3153, 3159, 3228, 3812
Zero-point energy: 11.459 eV
Entropy at 298.15 K (vibrations below 60 cm^-1 counted as 60): 667.6 J/(mol K)
Rotational constants (GHz): 0.454, 0.267, 0.210

**C(=C/[C@@]12CCN[C@H]1CCCO2)/c1ccc2c(c1)NCCCC2, C19H26N2O**

Vibrational wavenumbers, cm⁻¹: 18, 35, 62, 80, 97, 114, 140, 143, 172, 201, 223, 249, 259, 289, 330, 337, 345, 357, 388, 402, 432, 448, 465, 496, 509, 530, 534, 544, 570, 597, 609, 672, 689, 703, 738, 752, 763, 784, 806, 813, 834, 838, 863, 863, 887, 901, 903, 905, 936, 943, 946, 963, 967, 984, 995, 1001, 1013, 1044, 1072, 1078, 1086, 1108, 1113, 1129, 1135, 1149, 1162, 1178, 1184, 1190, 1207, 1212, 1221, 1238, 1244, 1247, 1262, 1275, 1286, 1297, 1305, 1311, 1313, 1324, 1334, 1344, 1355, 1377, 1379, 1382, 1387, 1400, 1406, 1409, 1424, 1437, 1449, 1455, 1477, 1485, 1485, 1490, 1499, 1501, 1503, 1511, 1512, 1531, 1556, 1618, 1660, 1674, 2924, 2972, 3016, 3016, 3024, 3029, 3032, 3038, 3047, 3062, 3070, 3078, 3080, 3082, 3084, 3085, 3097, 3111, 3132, 3137, 3165, 3181, 3184, 3196, 3553, 3556
Zero-point energy: 11.580 eV
Entropy at 298.15 K (vibrations below 60 cm^-1 counted as 60): 577.5 J/(mol K)
Rotational constants (GHz): 0.596, 0.149, 0.143

**C(=C\[C@@]12CCN[C@@H]1CCCO2)/c1ccc2c(c1)NCCCC2, C19H26N2O**

Vibrational wavenumbers, cm⁻¹: 12, 32, 50, 72, 104, 107, 126, 153, 164, 186, 216, 226, 247, 284, 293, 327, 342, 349, 368, 378, 411, 421, 459, 488, 488, 512, 530, 566, 571, 603, 633, 646, 672, 721, 736, 746, 786, 802, 816, 823, 835, 846, 866, 869, 877, 888, 892, 900, 917, 942, 950, 964, 966, 984, 1004, 1011, 1012, 1041, 1052, 1077, 1094, 1103, 1107, 1118, 1133, 1144, 1145, 1157, 1170, 1191, 1203, 1216, 1224, 1232, 1241, 1251, 1276, 1284, 1297, 1301, 1316, 1320, 1322, 1325, 1333, 1352, 1359, 1362, 1373, 1377, 1382, 1382, 1399, 1403, 1406, 1417, 1432, 1446, 1477, 1479, 1480, 1486, 1488, 1491, 1499, 1512, 1512, 1521, 1558, 1622, 1659, 1702, 2977, 2989, 3008, 3017, 3024, 3025, 3030, 3049, 3051, 3055, 3071, 3079, 3080, 3081, 3083, 3098, 3099, 3106, 3124, 3146, 3149, 3156, 3167, 3194, 3561, 3564
Zero-point energy: 11.557 eV
Entropy at 298.15 K (vibrations below 60 cm^-1 counted as 60): 586.0 J/(mol K)
Rotational constants (GHz): 0.810, 0.104, 0.101

**C(=C\[C@@]12CCN[C@H]1CCCO2)/c1ccc2c(c1)NCCCC2, C19H26N2O**

Vibrational wavenumbers, cm⁻¹: 12, 34, 55, 67, 93, 104, 135, 161, 166, 185, 218, 248, 258, 288, 301, 319, 331, 342, 365, 394, 426, 434, 453, 469, 487, 520, 534, 555, 579, 594, 603, 627, 660, 684, 725, 736, 753, 803, 811, 819, 839, 851, 852, 864, 871, 892, 899, 905, 928, 933, 940, 964, 965, 992, 1001, 1018, 1024, 1042, 1072, 1076, 1088, 1112, 1114, 1128, 1139, 1148, 1159, 1178, 1203, 1204, 1207, 1210, 1213, 1226, 1237, 1246, 1257, 1279, 1294, 1301, 1305, 1310, 1316, 1321, 1325, 1336, 1345, 1360, 1372, 1379, 1384, 1386, 1392, 1408, 1417, 1426, 1428, 1446, 1485, 1486, 1487, 1499, 1501, 1501, 1509, 1511, 1515, 1532, 1556, 1618, 1659, 1699, 2928, 3002, 3015, 3031, 3033, 3037, 3037, 3040, 3046, 3065, 3074, 3076, 3080, 3082, 3091, 3092, 3097, 3111, 3131, 3139, 3146, 3164, 3171, 3198, 3555, 3597
Zero-point energy: 11.559 eV
Entropy at 298.15 K (vibrations below 60 cm^-1 counted as 60): 586.3 J/(mol K)
Rotational constants (GHz): 0.720, 0.111, 0.108

**C[Si](C)(C)/C(O)=C/C(=O)CCCO, C9H18O3Si**

Vibrational wavenumbers, cm⁻¹: 23, 25, 71, 84, 95, 114, 146, 156, 164, 171, 182, 194, 197, 215, 230, 256, 309, 332, 383, 398, 505, 549, 565, 589, 638, 683, 707, 713, 745, 764, 777, 778, 812, 841, 869, 870, 872, 887, 929, 940, 970, 1050, 1072, 1107, 1155, 1158, 1200, 1259, 1290, 1290, 1297, 1298, 1343, 1371, 1383, 1414, 1436, 1440, 1456, 1461, 1462, 1468, 1470, 1479, 1483, 1498, 1517, 1615, 1650, 3020, 3030, 3032, 3032, 3038, 3066, 3090, 3102, 3112, 3114, 3116, 3116, 3121, 3122, 3125, 3208, 3258, 3764
Zero-point energy: 7.088 eV
Entropy at 298.15 K (vibrations below 60 cm^-1 counted as 60): 549.3 J/(mol K)
Rotational constants (GHz): 1.388, 0.301, 0.288